Geometry, computed (isolated molecules, Å, at the energy minimum)

26
C9H14O2S
O -0.714 0.325 4.099
O -0.201 1.908 2.254
H -0.171 1.608 -2.071
H 0.641 1.465 0.191
S 0.052 0.672 2.939
C -0.972 -0.397 -2.248
H 1.880 1.471 4.119
C -0.630 -1.476 -2.956
C 0.133 -0.624 0.504
C 1.759 0.665 3.398
C -2.394 -0.085 -1.888
H -0.369 -1.594 2.317
H 2.363 0.849 2.513
H 2.205 0.984 -1.711
H 2.002 -0.291 3.851
C 0.533 0.521 -0.315
H -2.511 -0.040 -0.804
C -0.080 -0.676 1.825
H 0.399 -1.678 -3.219
H 1.751 -0.780 -1.644
H -0.007 -1.553 -0.041
H -2.679 0.894 -2.277
H -3.080 -0.829 -2.286
H -1.380 -2.174 -3.300
C 0.024 0.590 -1.754
C 1.447 0.246 -1.497
SMILES: C=C(C)[C@@H]1C[C@@H]1/C=C\S(C)(=O)=O

21
C9H10BrF
H 0.989 1.973 -0.409
C 0.557 1.414 0.419
H -0.200 -3.091 1.434
C 0.694 -2.751 -0.478
Br 1.742 1.845 1.933
C 0.141 -0.995 1.035
H -2.766 2.120 -0.233
H -1.223 1.419 1.612
H -1.404 2.228 -1.346
H -0.248 -0.668 1.991
C 0.170 -2.350 0.741
H 1.595 -2.208 -2.335
H -0.771 2.988 0.976
C 0.627 -0.054 0.126
F 0.722 -4.062 -0.768
C 1.189 -1.851 -1.399
C -1.778 1.721 -0.455
C 1.152 -0.496 -1.085
C -0.840 1.929 0.727
H 1.537 0.224 -1.795
H -1.885 0.663 -0.691
SMILES: CC[C@@H](Br)c1ccc(F)cc1